## Geometry and vibrations (computed, isolated molecules, Å, at the energy minimum)

### C#Cc1cc(C(N)=O)cc(C(=O)O)c1, C10H7NO3

21
C#Cc1cc(C(N)=O)cc(C(=O)O)c1 C10H7NO3
C 0.9456 -2.3164 -3.4859
C 0.6597 -1.6630 -2.5131
C 0.3219 -0.8837 -1.3620
C 0.4382 -1.4276 -0.0829
C 0.1220 -0.6680 1.0408
C 0.2726 -1.3293 2.3779
N 0.2992 -0.5011 3.4580
O 0.3438 -2.5384 2.4823
C -0.3298 0.6369 0.8857
C -0.4549 1.1822 -0.3906
C -0.9468 2.5786 -0.4957
O -1.2230 3.2754 0.4478
O -1.0561 3.0026 -1.7685
C -0.1288 0.4314 -1.5135
H 1.1981 -2.8953 -4.3393
H 0.7718 -2.4457 0.0547
H 0.5001 -0.9311 4.3429
H 0.4946 0.4759 3.3547
H -0.6220 1.2490 1.7270
H -1.3812 3.9101 -1.7202
H -0.2251 0.8575 -2.5002

Harmonic vibrations (cm^-1): 47, 52, 94, 108, 133, 167, 181, 256, 332, 338, 359, 370, 413, 443, 488, 510, 530, 587, 599, 612, 629, 638, 667, 673, 694, 766, 794, 894, 929, 937, 947, 966, 1014, 1097, 1135, 1143, 1189, 1259, 1281, 1340, 1369, 1414, 1466, 1478, 1627, 1643, 1647, 1761, 1800, 2172, 3206, 3216, 3226, 3462, 3605, 3739, 3777
Zero-point energy: 94.7 kcal/mol
Entropy at 298.15 K (vibrations below 60 cm^-1 counted as 60): 468.2 J/(mol K)
Rotational constants (GHz): 0.734, 0.585, 0.327

### CC(=O)C[C@@H](S)CO, C5H10O2S

18
CC(=O)C[C@@H](S)CO C5H10O2S
C 0.8355 2.6046 -0.5139
C 0.1438 1.5134 0.2577
O 0.0180 1.5552 1.4617
C -0.3943 0.3599 -0.5655
C -0.8173 -0.8267 0.2853
S -1.7485 -1.9572 -0.8057
C 0.3784 -1.5440 0.9020
O 1.2900 -2.0075 -0.0727
H 1.0420 3.4474 0.1378
H 0.2262 2.9205 -1.3603
H 1.7709 2.2151 -0.9171
H 0.3621 0.0587 -1.2928
H -1.2417 0.7465 -1.1386
H -1.4781 -0.4841 1.0792
H -2.1250 -2.8145 0.1507
H 0.0211 -2.3663 1.5289
H 0.9249 -0.8479 1.5355
H 0.7921 -2.5733 -0.6722

Harmonic vibrations (cm^-1): 48, 66, 114, 149, 158, 238, 239, 269, 323, 394, 455, 470, 570, 618, 734, 813, 854, 908, 912, 965, 1003, 1042, 1116, 1140, 1179, 1205, 1232, 1264, 1343, 1372, 1396, 1414, 1425, 1456, 1474, 1486, 1520, 1775, 2697, 3018, 3037, 3046, 3085, 3104, 3116, 3117, 3165, 3777
Zero-point energy: 91.9 kcal/mol
Entropy at 298.15 K (vibrations below 60 cm^-1 counted as 60): 412.9 J/(mol K)
Rotational constants (GHz): 2.591, 0.986, 0.877

### O=C/C=C/C=C\C=C\C=O, C8H8O2

18
O=C/C=C/C=C\C=C\C=O C8H8O2
O -1.0943 4.4726 1.9340
C -1.0037 3.3071 1.6172
C -0.0726 2.8053 0.6048
C -0.0231 1.4934 0.3071
C 0.8742 0.9416 -0.6806
C 0.9714 -0.3630 -1.0231
C 0.1946 -1.4437 -0.4629
C 0.3294 -2.7274 -0.8449
C -0.4935 -3.7738 -0.2350
O -0.4248 -4.9470 -0.5283
H -1.6404 2.5389 2.0927
H 0.5670 3.5287 0.1150
H -0.6921 0.8256 0.8379
H 1.5205 1.6502 -1.1837
H 1.6911 -0.6381 -1.7842
H -0.5378 -1.2176 0.3037
H 1.0392 -3.0304 -1.6040
H -1.2052 -3.4224 0.5342

Harmonic vibrations (cm^-1): 56, 59, 91, 132, 152, 166, 237, 246, 294, 374, 449, 476, 491, 582, 707, 775, 857, 877, 970, 998, 1011, 1018, 1026, 1040, 1130, 1146, 1183, 1220, 1263, 1285, 1310, 1351, 1406, 1414, 1455, 1606, 1665, 1670, 1742, 1746, 2924, 2926, 3154, 3166, 3169, 3182, 3184, 3187
Zero-point energy: 86.6 kcal/mol
Entropy at 298.15 K (vibrations below 60 cm^-1 counted as 60): 423.7 J/(mol K)
Rotational constants (GHz): 4.126, 0.362, 0.333

### O=C\C=C/C=C/C=C/C=O, C8H8O2

18
O=C\C=C/C=C/C=C/C=O C8H8O2
O 1.5005 2.5517 -1.8892
C 2.1826 2.9275 -0.9575
C 2.1952 2.3418 0.3927
C 1.4499 1.2975 0.8175
C 0.4927 0.5456 0.0427
C -0.1954 -0.4809 0.5892
C -1.1590 -1.2609 -0.1462
C -1.8527 -2.2887 0.3790
C -2.8128 -3.0346 -0.4350
O -3.4663 -3.9693 -0.0246
H 2.8688 3.7804 -1.0903
H 2.8761 2.8099 1.0916
H 1.5743 0.9819 1.8480
H 0.3382 0.8244 -0.9899
H -0.0278 -0.7459 1.6281
H -1.3233 -0.9939 -1.1857
H -1.7280 -2.5986 1.4090
H -2.9130 -2.6878 -1.4794

Harmonic vibrations (cm^-1): 52, 64, 86, 118, 160, 171, 239, 262, 326, 336, 416, 451, 529, 604, 746, 834, 838, 912, 941, 976, 1003, 1016, 1022, 1045, 1111, 1136, 1186, 1212, 1255, 1308, 1321, 1326, 1413, 1432, 1458, 1605, 1647, 1667, 1740, 1742, 2928, 2949, 3144, 3148, 3153, 3183, 3183, 3211
Zero-point energy: 86.6 kcal/mol
Entropy at 298.15 K (vibrations below 60 cm^-1 counted as 60): 427.7 J/(mol K)
Rotational constants (GHz): 5.060, 0.380, 0.353